# Conformers (calculated, isolated molecules, atoms numbered as in the SMILES, hydrogens last, ±0.004 eV)

## C[C@@H](COc1cc(S)no1)OC(F)F

conformer,shape,relative energy (eV)
1,C1-C2-C3-O4 -172°; C2-C3-O4-C5 -179°; C3-O4-C5-C6 178°; C6-C7-S8-H22 180°; C1-C2-O11-C12 103°,0.000
2,C1-C2-C3-O4 -64°; C2-C3-O4-C5 176°; C3-O4-C5-C6 -179°; C6-C7-S8-H22 178°; C1-C2-O11-C12 129°,0.000
3,C1-C2-C3-O4 -177°; C2-C3-O4-C5 -90°; C3-O4-C5-C6 153°; C6-C7-S8-H22 -179°; C1-C2-O11-C12 105°,0.002
4,C1-C2-C3-O4 55°; C2-C3-O4-C5 100°; C3-O4-C5-C6 -1°; C6-C7-S8-H22 -179°; C1-C2-O11-C12 137°,0.008
5,C1-C2-C3-O4 -176°; C2-C3-O4-C5 78°; C3-O4-C5-C6 3°; C6-C7-S8-H22 179°; C1-C2-O11-C12 110°,0.014

## [SiH3]CCCl

conformer,shape,relative energy (eV)
1,Si1-C2-C3-Cl4 -180°,0.000
2,Si1-C2-C3-Cl4 -59°,0.024